# Calculated deprotonation enthalpy by substituent (isolated molecules, 298.15 K, ±0.02 eV)

| substituent | molecule | product | deprotonation enthalpy (eV) |
| --- | --- | --- | --- |
| nitro | O=[N+]([O-])CC(O)CF | O=[N+]([O-])[CH-]C(O)CF | 14.837 |
| peroxycarboxy | O=C(CC(O)CF)OO | O=C([CH-]C(O)CF)OO | 15.084 |
| acetyl | CC(=O)CC(O)CF | CC(=O)[CH-]C(O)CF | 15.248 |
| methoxycarbonyl | COC(=O)CC(O)CF | COC(=O)[CH-]C(O)CF | 15.548 |
| carbamoyl | NC(=O)CC(O)CF | NC(=O)[CH-]C(O)CF | 15.685 |